Computed heats of reaction (gas phase, 298.15 K, from a machine-learned potential, ±0.6 kcal/mol)

reaction: type; reaction enthalpy (kcal/mol); Gibbs energy of reaction (kcal/mol)
- ON=CC1CCNCC1 + ClCl → ON=CC1(Cl)CCNCC1 + Cl: chlorination of a saturated carbon; -31.1; -30.0
- ON=CC1CCNCC1 + ClCl → ON=CC1CCNC(Cl)C1 + Cl: chlorination of a saturated carbon; -36.6; -35.9
- ON=CC1CCNCC1 + C → C=NO + CC1CCNCC1: exchange of groups with methane; 6.6; 5.1
- ON=CC1CCNCC1 + [H][H] → ONCC1CCNCC1: hydrogenation of the C=N bond; -13.9; -5.1
- ON=CC1CCNCN1 + ClCl → ON=CC1CCNC(Cl)N1 + Cl: chlorination of a saturated carbon; -33.8; -33.0
- ON=CC1CCNCN1 + C → C=NO + CC1CCNCN1: exchange of groups with methane; 5.7; 4.2
- ON=CC1CCNCN1 + [H][H] → ONCC1CCNCN1: hydrogenation of the C=N bond; -15.1; -6.3
- ON=CC1CCNCN1 + ClCl → ON=CC1NCNCC1Cl + Cl: chlorination of a saturated carbon; -30.8; -30.2
- ON=CC1CCNO1 + C → C=NO + CC1CCNO1: exchange of groups with methane; 4.9; 3.2
- ON=CC1CCNO1 + ClCl → ON=CC1(Cl)CCNO1 + Cl: chlorination of a saturated carbon; -33.2; -32.5
- ON=CC1CCNO1 + [H][H] → ONCC1CCNO1: hydrogenation of the C=N bond; -15.3; -5.3
- ON=CC1CCNO1 + ClCl → ON=CC1ONCC1Cl + Cl: chlorination of a saturated carbon; -28.5; -27.8